## Calculated reaction energies (isolated molecules, 298.15 K, machine-learned potential, ±0.5 kcal/mol)

{"reaction": "C=C(C)[N+](=O)[O-] + Br (hydrogen bromide) ⇌ CC(CBr)[N+](=O)[O-]", "type": "addition of hydrogen bromide to the C=C bond", "reaction_enthalpy_kcal_per_mol": -15.3, "delta_g_kcal_per_mol": -4.9}
{"reaction": "C=C(C)[N+](=O)[O-] + O (water) ⇌ CC(CO)[N+](=O)[O-]", "type": "addition of water to the C=C bond", "reaction_enthalpy_kcal_per_mol": -10.1, "delta_g_kcal_per_mol": 1.2}
{"reaction": "C=C(C)[N+](=O)[O-] + [H][H] (hydrogen) ⇌ CC(C)[N+](=O)[O-]", "type": "hydrogenation of the C=C bond", "reaction_enthalpy_kcal_per_mol": -31.5, "delta_g_kcal_per_mol": -23.0}
{"reaction": "C=C(C)[N+](=O)[O-] + Cl (hydrogen chloride) ⇌ CC(C)(Cl)[N+](=O)[O-]", "type": "addition of hydrogen chloride to the C=C bond", "reaction_enthalpy_kcal_per_mol": -13.4, "delta_g_kcal_per_mol": -2.5}
{"reaction": "C=CC=C(C)CF + Br (hydrogen bromide) ⇌ CC(=CCCBr)CF", "type": "addition of hydrogen bromide to the C=C bond", "reaction_enthalpy_kcal_per_mol": -12.9, "delta_g_kcal_per_mol": -2.2}
{"reaction": "C=CC=C(C)CF + C (methane) ⇌ C=C (ethylene) + CC=C(C)CF", "type": "exchange of groups with methane", "reaction_enthalpy_kcal_per_mol": 8.6, "delta_g_kcal_per_mol": 7.5}
{"reaction": "C=CC=C(C)CF + Br (hydrogen bromide) ⇌ CC(=CC(C)Br)CF", "type": "addition of hydrogen bromide to the C=C bond", "reaction_enthalpy_kcal_per_mol": -14.9, "delta_g_kcal_per_mol": -4.5}
{"reaction": "C=CC=C(C)CF + ClCl (chlorine) ⇌ C=CC=C(CF)CCl + Cl (hydrogen chloride)", "type": "chlorination of a saturated carbon", "reaction_enthalpy_kcal_per_mol": -27.2, "delta_g_kcal_per_mol": -26.4}